Conformers (calculated, isolated molecules, atoms numbered as in the SMILES, hydrogens last, ±0.004 eV)

CN(C)CNCC#N

conformer: shape | energy above the lowest (eV)
1: C1-N2-C4-N5 72°; N2-C4-N5-C6 53°; C4-N5-C6-C7 67° | 0.000
2: C1-N2-C4-N5 -170°; N2-C4-N5-C6 53°; C4-N5-C6-C7 -179° | 0.012
3: C1-N2-C4-N5 169°; N2-C4-N5-C6 -71°; C4-N5-C6-C7 -179° | 0.014
4: C1-N2-C4-N5 67°; N2-C4-N5-C6 173°; C4-N5-C6-C7 61° | 0.036
5: C1-N2-C4-N5 -169°; N2-C4-N5-C6 65°; C4-N5-C6-C7 -91° | 0.056

CC(C)c1ccc2cccc(O)c2c1

1: C1-C2-C4-C5 -62°; C10-C11-O12-H27 0° | 0.000
2: C1-C2-C4-C5 -118°; C10-C11-O12-H27 0° | 0.019
3: C1-C2-C4-C5 -62°; C10-C11-O12-H27 180° | 0.050
4: C1-C2-C4-C5 -116°; C10-C11-O12-H27 -178° | 0.076

O=C(OC(F)(F)F)C(=O)C1CCC1

1: O1-C2-O3-C4 0°; C2-O3-C4-F5 180°; O1-C2-C8-O9 -177°; C2-C8-C10-C11 74° | 0.000
2: O1-C2-O3-C4 0°; C2-O3-C4-F5 180°; O1-C2-C8-O9 177°; C2-C8-C10-C11 177° | 0.016

C[S@](=O)C[C@H](O)C(F)(F)F

1: C1-S2-C4-C5 162°; S2-C4-C5-O6 -73°; C4-C5-O6-H17 51°; C4-C5-C7-F8 57°; hydrogen bond O6-H···O3 1.90 Å | 0.000
2: C1-S2-C4-C5 77°; S2-C4-C5-O6 -82°; C4-C5-O6-H17 171°; C4-C5-C7-F8 175° | 0.077
3: C1-S2-C4-C5 90°; S2-C4-C5-O6 53°; C4-C5-O6-H17 -50°; C4-C5-C7-F8 -44°; hydrogen bond O6-H···O3 1.85 Å | 0.127
4: C1-S2-C4-C5 168°; S2-C4-C5-O6 -163°; C4-C5-O6-H17 173°; C4-C5-C7-F8 -67° | 0.163
5: C1-S2-C4-C5 -74°; S2-C4-C5-O6 -66°; C4-C5-O6-H17 178°; C4-C5-C7-F8 174° | 0.212

CC(C)[C@H]1CC[C@H](OC(F)(F)F)[C@@H]1[C@H](C)C(F)F

1: C1-C2-C4-C5 59°; C6-C7-O8-C9 101°; C7-O8-C9-F10 -177°; C7-C13-C14-C15 -90°; C13-C14-C16-F17 -56° | 0.000
2: C1-C2-C4-C5 73°; C6-C7-O8-C9 87°; C7-O8-C9-F10 55°; C7-C13-C14-C15 -171°; C13-C14-C16-F17 -60° | 0.025
3: C1-C2-C4-C5 -59°; C6-C7-O8-C9 145°; C7-O8-C9-F10 -65°; C7-C13-C14-C15 -63°; C13-C14-C16-F17 -50° | 0.027
4: C1-C2-C4-C5 -66°; C6-C7-O8-C9 71°; C7-O8-C9-F10 40°; C7-C13-C14-C15 51°; C13-C14-C16-F17 -180° | 0.043
5: C1-C2-C4-C5 57°; C6-C7-O8-C9 99°; C7-O8-C9-F10 -57°; C7-C13-C14-C15 81°; C13-C14-C16-F17 -170° | 0.046

OCc1nccc2ccccc12

1: H13-O1-C2-C3 -1°; O1-C2-C3-N4 0°; hydrogen bond O1-H···N4 1.96 Å | 0.000
2: H13-O1-C2-C3 63°; O1-C2-C3-N4 -115° | 0.125
3: H13-O1-C2-C3 166°; O1-C2-C3-N4 -119° | 0.195
4: H13-O1-C2-C3 178°; O1-C2-C3-N4 0° | 0.343